# Enthalpies of homolysis, computed (gas phase, 298.15 K, ±2 kJ/mol)

## O=[N+]([O-])c1ccccc1S

| bond | radicals formed | enthalpy of homolysis (kJ/mol) |
| --- | --- | --- |
| C-N | O=[N+][O-] + Sc1[c]cccc1 | 294.9 |
| S-H | O=[N+]([O-])c1ccccc1[S] + [H] (hydrogen atom) | 354.0 |
| C-S | O=[N+]([O-])c1[c]cccc1 + [SH] (sulfanyl radical) | 365.2 |
| C-H | O=[N+]([O-])c1cc[c]cc1S + [H] (hydrogen atom) | 474.4 |
| C-H | O=[N+]([O-])c1ccc[c]c1S + [H] (hydrogen atom) | 476.0 |
| C-H | O=[N+]([O-])c1c[c]ccc1S + [H] (hydrogen atom) | 478.0 |
| C-H | O=[N+]([O-])c1[c]cccc1S + [H] (hydrogen atom) | 479.5 |

## NCC=CCC=O

| bond | radicals formed | enthalpy of homolysis (kJ/mol) |
| --- | --- | --- |
| C-C | [CH2]C=CCN + [CH]=O (formyl radical) | 287.5 |
| C-N | [NH2] (amino radical) + [CH2]C=CCC=O | 297.8 |
| C-H | N[CH]C=CCC=O + [H] (hydrogen atom) | 322.8 |
| C-H | NCC=C[CH]C=O + [H] (hydrogen atom) | 332.6 |
| C-H | NCC=CC[C]=O + [H] (hydrogen atom) | 372.5 |
| C-C | [CH]=CCN + [CH2]C=O | 392.9 |
| C-C | [CH2]N + [CH]=CCC=O | 393.1 |
| N-H | [NH]CC=CCC=O + [H] (hydrogen atom) | 420.9 |
| C-H | NC[C]=CCC=O + [H] (hydrogen atom) | 452.9 |
| C-H | NCC=[C]CC=O + [H] (hydrogen atom) | 457.9 |

## CC(=O)OC=CC=CO

| bond | radicals formed | enthalpy of homolysis (kJ/mol) |
| --- | --- | --- |
| C-O | C[C]=O (acetyl radical) + [O]C=CC=CO | 236.3 |
| O-H | CC(=O)OC=CC=C[O] + [H] (hydrogen atom) | 313.5 |
| C-C | [CH3] (methyl radical) + O=[C]OC=CC=CO | 403.0 |
| C-H | [CH2]C(=O)OC=CC=CO + [H] (hydrogen atom) | 414.1 |
| C-H | CC(=O)OC=[C]C=CO + [H] (hydrogen atom) | 418.7 |
| C-O | CC([O])=O + [CH]=CC=CO | 424.0 |
| C-H | CC(=O)OC=C[C]=CO + [H] (hydrogen atom) | 436.7 |
| C-O | [CH]=CC=COC(C)=O + [OH] (hydroxyl radical) | 462.2 |
| C-H | CC(=O)OC=CC=[C]O + [H] (hydrogen atom) | 463.3 |
| C-H | CC(=O)O[C]=CC=CO + [H] (hydrogen atom) | 483.2 |
| C-C | [CH]=COC(C)=O + [CH]=CO | 503.6 |